**Geometry (calculated, isolated molecules, Å, at the energy minimum)**

16
C4H7BrN2O2
H 1.979 0.548 1.024
H -1.832 -1.711 -0.813
Br -2.190 -0.940 -3.186
N 0.438 1.946 0.896
H 1.699 1.218 -0.601
O 1.105 2.910 1.227
C -0.284 -0.288 -1.234
H 0.105 0.393 -1.980
C -0.053 -1.165 1.024
H 0.655 -1.135 1.849
H -1.027 -0.820 1.378
N 0.448 -0.338 -0.055
C 1.228 0.776 0.273
C -1.364 -1.027 -1.499
O -0.767 1.825 1.015
H -0.140 -2.194 0.679

Structure: CN(/C=C/Br)C[N+](=O)[O-]

16
C4H7BrN2O2
H -0.939 -1.573 0.303
H -0.651 -0.752 1.856
N -0.461 0.449 0.192
C -0.364 -0.808 0.809
H -0.516 1.645 -1.477
H -0.401 2.502 0.541
C 0.003 1.589 0.970
O 1.961 -0.716 0.366
O 1.175 -2.461 1.395
N 1.062 -1.376 0.854
C -0.449 0.604 -1.185
H -0.474 0.132 -3.213
H 1.092 1.653 0.991
Br -0.257 -2.132 -2.179
H -0.369 1.497 1.988
C -0.413 -0.254 -2.210

Structure: CN(/C=C\Br)C[N+](=O)[O-]

21
C8H10BrNS
H 0.965 -0.095 -2.820
C -1.591 0.299 1.445
H -1.352 1.699 -0.646
C 2.946 0.913 -0.332
H -0.168 -1.802 0.360
H -1.240 -1.471 2.615
C 1.351 0.285 -1.885
S 1.473 1.245 0.475
N -1.541 -0.196 0.154
C 2.736 0.405 -1.581
C 0.540 0.708 -0.869
Br -1.698 0.392 4.251
C -1.459 -0.419 2.567
C -1.182 -1.589 0.002
H 3.885 1.103 0.160
H -1.791 1.362 1.511
H 3.532 0.125 -2.252
H -1.242 -1.854 -1.051
C -0.962 0.700 -0.839
H -1.888 -2.204 0.558
H -1.313 0.393 -1.825

Structure: CN(/C=C/Br)Cc1cccs1

21
C8H10BrNS
C -3.063 -0.430 0.287
H 0.595 -0.285 2.033
C -2.970 0.561 -0.647
H 2.343 -0.211 -1.696
C 1.371 -1.696 -0.012
H -1.702 -1.339 1.783
C -0.857 0.251 0.602
H 2.232 -2.085 -0.550
H 0.846 1.316 1.360
H 1.323 -2.190 0.958
H -3.731 0.910 -1.325
C 0.554 0.302 1.114
S -1.417 1.281 -0.658
H 0.460 -1.937 -0.567
C 2.103 1.739 -1.189
C 1.979 0.434 -0.904
H 2.519 2.033 -2.136
H -3.959 -1.006 0.459
N 1.537 -0.267 0.198
C -1.846 -0.608 1.000
Br 1.682 3.229 -0.111

Structure: CN(/C=C\Br)Cc1cccs1

16
C6H7N3
N 2.710 0.480 1.969
H 0.595 0.332 -2.050
H 2.565 1.161 -1.150
H -1.086 -1.418 1.270
C -1.545 -0.568 -1.133
C 1.887 0.671 -0.469
C -0.981 0.647 1.579
C 2.325 0.572 0.879
H -2.095 -1.459 -0.839
C 0.740 0.180 -0.990
C -0.414 -0.598 1.024
N -1.457 1.632 1.953
H -1.351 -0.620 -2.200
H -2.158 0.313 -0.923
H 0.543 -0.795 1.496
N -0.279 -0.529 -0.415

Structure: CN(/C=C\C#N)CC#N

20
C6H11N3
H 1.463 -1.987 -0.091
C 0.132 2.279 -0.215
C 0.510 1.097 0.334
H -1.436 -1.048 2.074
H 0.847 -1.053 -2.148
N -1.672 -1.218 1.105
H -1.799 -0.315 0.668
H 0.672 1.042 1.403
H 1.070 0.698 -2.248
H -0.964 -2.199 -0.575
H 1.100 -1.118 1.399
N 0.744 -0.057 -0.334
H -0.552 0.028 -2.008
C 0.507 -0.097 -1.759
H -0.528 -2.943 0.945
C 0.746 -1.316 0.387
C -0.008 3.426 0.610
N -0.133 4.367 1.278
C -0.630 -1.981 0.441
H -0.070 2.396 -1.268

Structure: CN(/C=C/C#N)CCN